# Computed enthalpies of isomers of C18H23N3O2 (isolated molecules, 298.15 K, machine-learned potential, ±1 kcal/mol)

isomer	relative enthalpy (kcal/mol)
N[C@@]1(CCCc2cccnc2)CCCCc2ccn(C(=O)O)c21	0.0
C[C@@H](CO)N(C(=O)C1CCCCC1)c1ccc2nnccc2c1	21.3